Bonds broken and formed (calculated, gas phase, 298.15 K, bond dissociation enthalpies in kJ/mol, machine-learned potential, ±2 kJ/mol)

CCNCC(C)(C)C + N → CCNCN + CC(C)C
Broken: C-C in CCNCC(C)(C)C 331.3, N-H in N 448.6
Formed: C-N in CCNCN 337.3, C-H in CC(C)C 404.9
ΔH = 779.9 - 742.2 = 37.7 kJ/mol